Calculated bond lengths and angles of C=CCOC/C=C\C=O (gas phase, atoms numbered as in the SMILES, hydrogens last)

bond: length (Å)
- C1=C2: 1.331
- C2-C3: 1.498
- C3-O4: 1.417
- O4-C5: 1.415
- C5-C6: 1.491
- C6=C7: 1.341
- C7-C8: 1.468
- C8=O9: 1.215

angle: value (degrees)
- C1-C2-C3: 123.5
- C2-C3-O4: 112.7
- C3-O4-C5: 112.2
- O4-C5-C6: 107.0
- C5-C6-C7: 126.2
- C6-C7-C8: 123.3
- C7-C8-O9: 124.2